**Heats of reaction, calculated (isolated molecules, 298.15 K, from a machine-learned potential, ±3 kJ/mol)**

| reaction | type | heat of reaction (kJ/mol) | Gibbs energy of reaction (kJ/mol) |
| --- | --- | --- | --- |
| Cc1ccc2ccc(Cl)cc2n1 + chlorine (ClCl) → ClCc1ccc2ccc(Cl)cc2n1 + hydrogen chloride (Cl) | chlorination of a saturated carbon | -109.9 | -105.4 |
| CC(C)C(N)C(=O)OCF + methane (C) → ethane (CC) + CCC(N)C(=O)OCF | exchange of groups with methane | 14.5 | 9.7 |
| C#CC1CCCC1S + chlorine (ClCl) → C#CC1(Cl)CCCC1S + hydrogen chloride (Cl) | chlorination of a saturated carbon | -120.2 | -115.1 |
| CC(C)c1cccc(S(=O)(=O)NCS)c1 + chlorine (ClCl) → CC(C)c1cc(Cl)cc(S(=O)(=O)NCS)c1 + hydrogen chloride (Cl) | chlorination of the aromatic ring | -120.2 | -117.6 |